# Isomers of C12H14O, calculated (isolated molecules, 298.15 K, machine-learned potential, ±1 kJ/mol)

{"isomer": "C=C(C)/C=C(\\O)Cc1ccccc1", "enthalpy_above_the_lowest_of_these_kj_per_mol": 0}
{"isomer": "C=C(C)/C=C(/O)Cc1ccccc1", "enthalpy_above_the_lowest_of_these_kj_per_mol": 13}